A relaxed molecule: computed positions (Å); atoms in the order of the SMILES, hydrogens last

CC(=O)[C@@H]1CCN([N+](=O)[O-])C1:

Double bonds: C2=O3, N8=O9

Angles: C1–C2–O3 122°, C1–C2–C4 116°, O3–C2–C4 122°, C2–C4–C5 113°, C2–C4–C11 114°, C5–C4–C11 104°, C4–C5–C6 103°, C5–C6–N7 101°, C6–N7–N8 117°, C6–N7–C11 113°, N8–N7–C11 118°, N7–N8–O9 117°, N7–N8–O10 117°, O9–N8–O10 126°, C4–C11–N7 103°

{"atoms": ["C", "C", "O", "C", "C", "C", "N", "N", "O", "O", "C", "H", "H", "H", "H", "H", "H", "H", "H", "H", "H"],
 "positions": [[1.352, 2.686, 0.459], [0.869, 1.415, 1.106], [0.738, 1.314, 2.305], [0.531, 0.272, 0.169], [-0.636, 0.599, -0.781], [-1.077, -0.774, -1.262], [-0.897, -1.572, -0.052], [-0.949, -2.925, -0.184], [-1.459, -3.356, -1.211], [-0.515, -3.593, 0.743], [0.082, -1.002, 0.881], [1.694, 3.378, 1.222], [0.535, 3.142, -0.102], [2.153, 2.477, -0.249], [1.416, 0.066, -0.441], [-0.351, 1.25, -1.604], [-1.443, 1.075, -0.223], [-0.439, -1.15, -2.066], [-2.11, -0.815, -1.595], [0.891, -1.709, 1.053], [-0.384, -0.777, 1.837]]}